**Tautomers (calculated, gas phase, 298.15 K, ±3 kJ/mol)**

tautomer A: tautomer B, ΔH (A to B) (kJ/mol), ΔG (A to B) (kJ/mol)
CCCOC(O)=CCO: CCCOC(=O)CCO, -113, -110
CN(C)c1cccc(C(=O)OC=[N+]([O-])O)c1: CN(C)c1cccc(C(=O)OC[N+](=O)[O-])c1, -66, -62
CC(C)=C1N=C(S(C)(=O)=O)C=C(Br)N1: CC(C)c1nc(Br)cc(S(C)(=O)=O)n1, -91, -85
CC(C)=C1N=C(Br)C=C(S(C)(=O)=O)N1: CC(C)c1nc(Br)cc(S(C)(=O)=O)n1, -85, -80
C=C(O)OC1CCCC([N+](=O)[O-])O1: CC(=O)OC1CCCC([N+](=O)[O-])O1, -100, -103
CC(=O)OC1CCCC(=[N+]([O-])O)O1: CC(=O)OC1CCCC([N+](=O)[O-])O1, -58, -57
C=C(O)OC1CCCC(=[N+]([O-])O)O1: CC(=O)OC1CCCC([N+](=O)[O-])O1, -157, -158
CC(O)=NCC=Cc1cccc(C(F)(F)F)c1: CC(=O)NCC=Cc1cccc(C(F)(F)F)c1, -53, -55
C=C(O)NCC=Cc1cccc(C(F)(F)F)c1: CC(=O)NCC=Cc1cccc(C(F)(F)F)c1, -104, -108